A distorted molecule, calculated forces (kcal/mol/Å, ±0.2) and positions (Å). Atoms in the order of the SMILES, hydrogens last

**COc1ccc(/C=C\OCCC(=O)O)cc1**

Energy above the relaxed shape: 130.7 kcal/mol

30
forces, positions
C -64.1 120.5 159.2 1.885 -3.099 -3.261
O 61.9 -59.2 -121.7 0.840 -3.550 -2.038
C -20.8 -125.2 6.9 0.581 -2.703 -1.099
C 34.7 178.3 39.8 1.088 -1.540 -1.059
C -44.5 -41.6 48.0 0.716 -0.657 -0.003
C 24.1 24.3 -93.4 -0.160 -1.168 1.060
C -6.6 6.0 26.7 -0.671 -0.304 2.110
C -38.4 -191.2 -25.1 -0.466 1.053 2.378
O 77.5 38.3 -56.7 0.277 1.753 1.646
C 6.0 83.7 -60.8 -0.013 3.077 1.716
C 230.9 151.9 -18.0 -1.293 3.345 0.802
C -224.3 24.4 125.9 -0.819 2.953 -0.586
O 169.5 14.3 -101.5 0.195 3.230 -0.966
O 93.3 -28.0 -95.8 -2.008 2.630 -1.221
C -10.9 72.8 140.5 -0.649 -2.518 0.805
C 33.1 110.3 -44.6 -0.153 -3.332 -0.077
H 1.6 -88.6 -69.4 1.921 -3.880 -3.845
H 24.2 -23.3 -17.3 1.294 -2.187 -3.534
H -12.9 -10.9 -17.5 2.806 -2.800 -2.710
H 3.7 -4.6 -8.8 1.716 -1.099 -1.805
H 13.9 6.8 -5.6 0.968 0.378 0.057
H 5.8 22.1 -6.4 -1.229 -0.908 2.859
H -31.4 44.3 84.5 -0.737 1.326 3.292
H -10.3 0.7 29.6 -0.114 3.448 2.702
H -37.4 -31.1 12.3 0.879 3.697 1.284
H -182.5 -110.1 70.5 -2.037 2.896 1.086
H 1.9 -53.1 -14.5 -1.449 4.514 0.881
H -58.1 5.1 40.6 -1.512 2.457 -2.138
H -8.1 -6.2 -14.5 -1.179 -2.881 1.696
H -31.9 -130.8 -12.8 -0.412 -4.256 -0.127